**Reaction enthalpies from bond strengths, calculated (gas phase, 298.15 K, bond dissociation enthalpies in kJ/mol, ±1.9 kJ/mol)**

CC(=O)OCC(C#N)C#N + chlorine (ClCl) → CC(=O)OC(Cl)C(C#N)C#N + hydrogen chloride (Cl)
Broken: C-H in CC(=O)OCC(C#N)C#N 421.4, Cl-Cl in chlorine (ClCl) 242.0
Formed: C-Cl in CC(=O)OC(Cl)C(C#N)C#N 343.0, H-Cl in hydrogen chloride (Cl) 431.1
ΔH = 663.4 - 774.1 = -110.7 kJ/mol

CC(C#N)B(O)O + methane (C) → CB(O)O + CCC#N
Broken: B-C in CC(C#N)B(O)O 402.1, C-H in methane (C) 438.0
Formed: B-C in CB(O)O 440.7, C-H in CCC#N 387.3
ΔH = 840.1 - 828.0 = 12.1 kJ/mol

CC(C#N)C#N + hydrogen peroxide (OO) → water (O) + N#CC(C#N)CO
Broken: H-C in CC(C#N)C#N 438.1, O-O in hydrogen peroxide (OO) 209.5
Formed: H-O in water (O) 496.4, C-O in N#CC(C#N)CO 406.0
ΔH = 647.6 - 902.4 = -254.8 kJ/mol